# Geometry (computed, isolated molecules, Å, at the energy minimum)

16
C7H5FN2O
O -2.1721 -2.4742 1.3265
H 2.0172 0.5482 1.7890
C -0.4486 -0.0826 -0.4701
H -1.8850 -2.7549 2.2016
H -0.6840 0.8644 -2.4231
C -0.1193 0.7782 -1.5075
N -0.2661 -1.1216 1.5737
H -2.2302 -1.1999 -0.9415
C 0.3015 -0.1790 0.7148
H 2.6520 2.1206 -0.0604
C -1.2966 -1.5526 0.9185
C 1.4315 0.6120 0.8843
F 1.3855 2.4028 -2.2632
N -1.4813 -0.9901 -0.3091
C 1.0112 1.5453 -1.2945
C 1.7844 1.4833 -0.1390

Structure: Oc1nc2ccc(F)cc2[nH]1

22
C8H9NO4
C -2.2617 0.2428 -0.2325
C -2.5345 -1.8997 0.6801
H -2.9768 0.5279 0.5294
C -2.4789 -3.3578 0.3490
C 2.3016 1.4598 -0.8088
O -2.2739 -1.1521 -0.4300
C 1.2316 1.2314 -0.0497
H -2.6464 -3.9378 1.2488
H 2.2122 1.3416 -1.8817
H 3.9303 2.8347 -0.7443
H -1.5105 -3.5975 -0.0841
C 3.7079 2.0057 1.1544
H -3.2387 -3.5892 -0.3946
O -0.2195 0.6790 -1.8679
O -2.7802 -1.4248 1.7532
H -2.4558 0.6855 -1.2017
C -0.0401 0.8287 -0.6882
N 3.7322 2.1005 2.3058
H 4.4047 1.1576 -0.6173
C 3.6492 1.8783 -0.3002
O -0.9995 0.6571 0.2535
H 1.2467 1.3281 1.0269

Structure: CC(=O)OCOC(=O)/C=C/CC#N